Conformers, calculated (gas phase, atoms numbered as in the SMILES, hydrogens last, ±0.1 kcal/mol)

N#CC/C=N\CC=O:

{"conformer": "1", "shape": "C2-C3-C4-N5 139°; C4-N5-C6-C7 69°; N5-C6-C7-O8 -18°", "delta_e_kcal_per_mol": 0.00}
{"conformer": "2", "shape": "C2-C3-C4-N5 -173°; C4-N5-C6-C7 -169°; N5-C6-C7-O8 159°", "delta_e_kcal_per_mol": 0.84}
{"conformer": "3", "shape": "C2-C3-C4-N5 139°; C4-N5-C6-C7 -73°; N5-C6-C7-O8 21°", "delta_e_kcal_per_mol": 1.42}
{"conformer": "4", "shape": "C2-C3-C4-N5 -125°; C4-N5-C6-C7 -83°; N5-C6-C7-O8 115°", "delta_e_kcal_per_mol": 1.86}

N#CC(=O)CCC(=O)Cl:

{"conformer": "1", "shape": "C2-C3-C5-C6 -173°; C3-C5-C6-C7 70°; C5-C6-C7-O8 4°", "delta_e_kcal_per_mol": 0.00}
{"conformer": "2", "shape": "C2-C3-C5-C6 -180°; C3-C5-C6-C7 180°; C5-C6-C7-O8 0°", "delta_e_kcal_per_mol": 0.72}
{"conformer": "3", "shape": "C2-C3-C5-C6 34°; C3-C5-C6-C7 59°; C5-C6-C7-O8 -8°", "delta_e_kcal_per_mol": 1.56}
{"conformer": "4", "shape": "C2-C3-C5-C6 178°; C3-C5-C6-C7 58°; C5-C6-C7-O8 -143°", "delta_e_kcal_per_mol": 1.57}